Effects of one substituent (calculated, gas phase, 298.15 K, machine-learned potential, ±2 kJ/mol)

**Bond dissociation enthalpy**

substituent    molecule                   product                              bond dissociation enthalpy (kJ/mol)
4-pyridyl      COC(CC(=O)O)(Cc1ccncc1)OC  [CH2]OC(CC(=O)O)(Cc1ccncc1)OC + [H]  402.5
methoxymethyl  COCCC(CC(=O)O)(OC)OC       [CH2]OC(CCOC)(CC(=O)O)OC + [H]       403.3
carboxymethyl  COC(CCC(=O)O)(CC(=O)O)OC   [CH2]OC(CCC(=O)O)(CC(=O)O)OC + [H]   403.8
fluoro         COC(CF)(CC(=O)O)OC         [CH2]OC(CF)(CC(=O)O)OC + [H]         404.2
H              COC(C)(CC(=O)O)OC          [CH2]OC(C)(CC(=O)O)OC + [H]          404.4

substituent     molecule                        product                                bond dissociation enthalpy (kJ/mol)
acetyl          CC(=O)CCC(=O)C(=O)CC(C)=O       [CH2]CC(C)=O + CC(=O)CC(=O)[C]=O       353.7
fluoro          CC(=O)CCC(=O)C(=O)CF            [CH2]CC(C)=O + O=[C]C(=O)CF            358.3
H               CC(=O)CCC(=O)C(C)=O             [CH2]CC(C)=O + CC(=O)[C]=O             359.7
hydroxymethyl   CC(=O)CCC(=O)C(=O)CCO           [CH2]CC(C)=O + O=[C]C(=O)CCO           361.4
trimethylsilyl  CC(=O)CCC(=O)C(=O)C[Si](C)(C)C  [CH2]CC(C)=O + C[Si](C)(C)CC(=O)[C]=O  363.2

**Hydrolysis of the C(=O)-N bond with O**

substituent  molecule                product                     reaction enthalpy (kJ/mol)
cyclopropyl  O=C(CC1CC1)NCBr         NCBr + O=C(O)CC1CC1         10.8
acetoxy      CC(=O)OCC(=O)NCBr       CC(=O)OCC(=O)O + NCBr       12.3
aminomethyl  NCCC(=O)NCBr            NCBr + NCCC(=O)O            13.5
acetyl       CC(=O)CC(=O)NCBr        CC(=O)CC(=O)O + NCBr        18.5
nitro        O=C(C[N+](=O)[O-])NCBr  NCBr + O=C(O)C[N+](=O)[O-]  18.8